A distorted molecule, calculated positions (Å), relaxed positions (Å), forces (eV/Å, ±0.009) and work on the way back, half of force times distance (eV). Atoms in the order of the SMILES, hydrogens last

# CC(=O)N[C@@H]1C[C@H]1/C=C/c1ccncc1

29
positions, relaxed positions, forces, work
C -4.72 -0.57 -1.57 -4.76 -0.55 -1.58 -1.98 2.61 -0.34 0.07
C -3.28 -0.28 -1.34 -3.30 -0.30 -1.31 -0.27 0.05 1.62 0.03
O -2.90 0.60 -0.55 -2.91 0.62 -0.62 -0.27 -0.92 -1.38 0.04
N -2.48 -1.19 -1.91 -2.44 -1.17 -1.91 2.54 1.05 1.23 0.06
C -1.04 -1.02 -1.77 -1.02 -0.99 -1.84 -1.68 1.76 -1.75 0.07
C -0.26 -2.22 -1.63 -0.18 -2.21 -1.66 3.55 -1.23 -1.89 0.16
C -0.37 -1.28 -0.45 -0.36 -1.25 -0.51 1.36 0.85 -2.52 0.10
C 0.75 -0.40 -0.15 0.77 -0.40 -0.10 0.16 0.16 3.51 0.09
C 0.98 0.02 1.16 0.96 0.03 1.15 -1.44 -1.41 -2.32 0.02
C 2.06 0.85 1.55 2.07 0.88 1.59 1.59 2.14 2.89 0.10
C 3.26 1.14 0.83 3.21 1.14 0.82 -4.37 -4.12 -4.87 0.13
C 4.20 1.89 1.24 4.19 1.97 1.33 3.09 4.84 6.12 0.45
N 4.10 2.53 2.58 4.14 2.56 2.53 1.61 -0.50 -2.72 0.09
C 3.05 2.30 3.31 3.06 2.30 3.26 0.31 -1.32 -3.28 0.08
C 2.02 1.48 2.83 2.02 1.49 2.85 -1.57 -1.41 -0.11 -0.01
H -5.25 -0.50 -0.59 -5.29 -0.56 -0.63 0.38 -0.27 -0.83 0.02
H -5.13 0.34 -2.19 -5.16 0.28 -2.16 0.51 -1.59 0.94 0.05
H -4.96 -1.48 -2.11 -4.95 -1.48 -2.11 0.13 -0.06 0.10 0.00
H -2.78 -1.84 -2.58 -2.80 -1.84 -2.56 -0.73 -0.68 -0.77 0.00
H -0.70 -0.14 -2.40 -0.62 -0.18 -2.42 0.00 -1.23 1.01 0.01
H 0.77 -2.22 -2.24 0.78 -2.24 -2.15 -2.25 -0.15 1.60 0.06
H -0.72 -3.21 -1.60 -0.69 -3.17 -1.59 0.00 0.49 0.08 0.01
H -1.01 -1.61 0.27 -1.03 -1.56 0.28 -1.44 -0.58 2.14 0.01
H 1.43 -0.13 -0.94 1.46 -0.11 -0.89 0.15 0.15 -0.35 0.00
H 0.27 -0.28 1.96 0.24 -0.24 1.91 0.52 0.25 -0.77 0.02
H 3.35 0.74 -0.24 3.34 0.70 -0.15 -0.11 0.31 1.68 0.07
H 5.11 2.18 0.74 5.08 2.18 0.74 -0.12 -0.18 -0.19 0.00
H 2.99 2.79 4.21 3.02 2.78 4.24 -0.17 0.92 2.07 0.02
H 1.18 1.29 3.54 1.16 1.33 3.50 0.50 0.07 -0.88 0.01

Sum of the work: 1.78 eV. Energy above the relaxed shape: 1.80 eV